**Geometry of OB(O)[C@@H]1CNCc2ccccc21, C9H12BNO2, computed (gas phase, Å, at the energy minimum)**

25
C9H12BNO2
C -1.7767 -1.2288 -0.2833
H 2.3650 -1.0712 -0.6230
H -1.8699 1.6182 1.4408
H 0.0826 -2.0814 -0.9512
C -0.3442 -1.0799 -0.8111
C -0.0646 0.5002 1.1399
C -1.5704 0.5819 1.2829
H -1.7925 -1.9118 0.5694
H 3.7960 0.2289 0.9090
H -2.3460 0.6987 -0.5971
H 0.2954 1.8622 2.7531
C 0.7540 1.2235 2.0076
O 0.6059 0.5216 -2.6354
C 0.5167 -0.3299 0.1762
H -2.4216 -1.6437 -1.0549
H 1.2169 0.7407 -1.9267
C 2.1372 1.1410 1.9293
H -1.1728 -0.3038 -3.9825
B -0.3224 -0.3969 -2.2473
C 2.7206 0.3132 0.9750
N -2.3349 0.0388 0.1715
C 1.9119 -0.4135 0.1103
O -1.2835 -0.7569 -3.1435
H 2.7554 1.7146 2.6052
H -1.8581 0.0343 2.1857

Rotational constants (GHz): 1.275, 0.693, 0.513